Geometry and vibrations, computed (isolated molecules, Å, at the energy minimum)

C#C[C@H]1CC[C@](N)(F)[C@H]2[C@@H]1[C@H](S)C[C@H](C(F)(F)F)CN2C, C14H20F4N2S

41
C#C[C@H]1CC[C@](N)(F)[C@H]2[C@@H]1[C@H](S)C[C@H](C(F)(F)F)CN2C
H 2.9936 -0.2281 1.4507
H 2.4301 1.7593 0.1527
C 0.9716 -0.5442 0.7525
H -1.3118 -0.7373 2.2177
N -0.0765 0.4041 -2.7944
C -1.0679 0.3134 2.0614
H -1.0819 0.3670 -2.7149
C -2.1827 -0.0063 -0.2370
H 0.8252 -1.5337 1.1947
H -1.4905 1.8477 0.6279
C 0.4277 0.4624 1.7754
H 3.8869 -3.4429 -1.0907
H -2.5273 -2.4735 -0.9890
F -4.0984 1.8013 0.5851
H -2.3696 0.6191 -1.1215
F 0.0867 1.7689 -0.9073
F -3.1565 2.2842 2.4605
C -1.6048 -2.0354 -1.3696
C 2.4890 -0.3643 0.4938
C 3.4858 -2.5666 -0.6449
H 0.1742 1.1540 -3.4242
H -0.8556 -2.8223 -1.4300
C 0.2387 -0.6140 -0.6049
C -1.9437 0.9175 0.9648
H 0.7142 -1.4543 -1.1148
S 1.3617 0.1771 3.3285
C 3.0437 -1.5729 -0.1228
C 2.7629 0.8675 -0.3787
H 2.2031 1.6558 -2.3136
F -3.9228 0.3007 2.1210
H 3.8357 0.9658 -0.5395
N -1.1553 -1.0088 -0.4429
C -3.2816 1.3228 1.5360
H -3.1028 -0.5672 -0.0618
C 2.0457 0.7573 -1.7138
H -1.7967 -1.6737 -2.3880
H 0.7233 1.1049 4.0492
H -1.2827 0.8380 2.9922
H 0.6305 1.4826 1.4532
C 0.5502 0.5685 -1.5365
H 2.4283 -0.0945 -2.2763

Vibrational wavenumbers, cm⁻¹: 42, 58, 75, 86, 93, 113, 130, 145, 170, 174, 190, 195, 199, 228, 256, 282, 292, 298, 303, 310, 320, 354, 368, 375, 396, 429, 451, 463, 480, 513, 520, 554, 582, 589, 608, 644, 652, 654, 676, 712, 753, 794, 813, 833, 843, 860, 866, 902, 925, 935, 969, 987, 996, 1004, 1048, 1063, 1085, 1097, 1109, 1130, 1146, 1150, 1162, 1172, 1179, 1193, 1210, 1216, 1233, 1238, 1275, 1282, 1306, 1312, 1322, 1333, 1340, 1348, 1362, 1365, 1382, 1384, 1390, 1406, 1410, 1421, 1437, 1451, 1476, 1484, 1487, 1499, 1500, 1511, 1525, 1667, 2165, 2707, 2958, 2975, 3037, 3048, 3060, 3060, 3061, 3063, 3071, 3073, 3088, 3102, 3107, 3113, 3118, 3122, 3460, 3526, 3620
Zero-point energy: 208.9 kcal/mol
Entropy at 298.15 K (vibrations below 60 cm^-1 counted as 60): 610.0 J/(mol K)
Rotational constants (GHz): 0.423, 0.221, 0.182

C#C[C@H]1CC[C@@](N)(F)[C@H]2[C@H]1[C@H](S)C[C@@H](C(F)(F)F)CN2C, C14H20F4N2S

41
C#C[C@H]1CC[C@@](N)(F)[C@H]2[C@H]1[C@H](S)C[C@@H](C(F)(F)F)CN2C
H 0.4482 0.8878 -2.5617
N 0.3277 -1.0779 1.0869
F 4.4038 -0.0332 0.2175
C -0.7154 -0.2427 0.5004
F 4.2002 -2.1492 0.5714
H -3.3410 0.8039 0.6927
H 0.0834 -2.9580 0.0942
C 2.3643 -1.0464 -0.4219
H -3.0039 1.8884 2.0350
H -1.2468 3.0269 0.6651
H -4.1000 0.0462 -2.9592
C 1.7229 -0.7322 0.9435
C 0.5356 0.1746 -1.7408
C -2.5604 1.3997 1.1661
H -1.2856 -0.9883 -2.7577
C -2.4124 1.0161 -1.7939
F 4.4737 -1.4179 -1.4323
H -1.0308 1.5374 3.2839
C -0.2283 0.7737 -0.5400
H 2.4340 0.9635 -1.1618
H 0.1142 0.4385 2.8362
C 3.8621 -1.1618 -0.2691
H 1.8631 0.3265 1.1659
C -1.4732 0.4603 1.6426
C -1.3731 1.6985 -1.0139
H -1.4403 -0.8961 0.0079
H 2.5168 -0.2637 -2.4213
C 2.0317 -0.0015 -1.4812
H -0.9214 2.4485 -1.6684
N -0.5542 1.1190 2.4967
C -3.3160 0.5066 -2.4102
H 2.0326 -2.0346 -0.7490
H 0.4696 1.4518 -0.0391
C 0.0493 -2.5016 1.0901
S -0.0758 -1.4203 -2.3915
H 2.2622 -1.2860 1.7142
F -2.1409 -0.5770 2.3485
C -2.0103 2.4163 0.1817
H -0.9390 -2.6689 1.5120
H 0.7768 -3.0031 1.7288
H -2.8035 3.0762 -0.1681

Vibrational wavenumbers, cm⁻¹: 46, 49, 58, 85, 110, 134, 144, 150, 164, 179, 184, 213, 217, 225, 228, 255, 286, 307, 312, 336, 361, 374, 396, 408, 431, 438, 451, 467, 481, 514, 539, 550, 568, 573, 604, 625, 645, 656, 688, 713, 732, 821, 831, 841, 866, 882, 890, 897, 929, 937, 957, 977, 981, 1025, 1046, 1056, 1086, 1094, 1101, 1107, 1127, 1141, 1149, 1156, 1170, 1192, 1209, 1220, 1245, 1250, 1264, 1290, 1297, 1306, 1319, 1328, 1337, 1351, 1368, 1371, 1383, 1385, 1389, 1403, 1405, 1409, 1431, 1440, 1468, 1489, 1493, 1498, 1498, 1504, 1531, 1644, 2162, 2722, 2992, 3026, 3035, 3035, 3044, 3050, 3052, 3056, 3058, 3064, 3076, 3092, 3100, 3100, 3111, 3128, 3457, 3505, 3597
Zero-point energy: 208.9 kcal/mol
Entropy at 298.15 K (vibrations below 60 cm^-1 counted as 60): 605.3 J/(mol K)
Rotational constants (GHz): 0.459, 0.206, 0.176

C=C[C@H](C)C[C@H](C=C)c1ccccc1, C14H18

32
C=C[C@H](C)C[C@H](C=C)c1ccccc1
C -2.0486 1.5602 -2.4385
C -0.8202 -3.0147 2.2616
H -1.9373 2.2985 -3.2313
C -0.2292 2.6096 -1.1141
C 0.7040 -0.7111 2.4882
H 1.3035 0.1858 2.5777
H -2.8071 1.9240 -1.7430
H 0.0196 0.9790 -2.4341
H 0.9272 -1.2418 4.5541
C 2.5209 -0.3980 -1.2925
C 0.4936 -1.5165 3.6027
C 1.3252 -0.8549 -0.9244
H 0.9624 -1.7932 -1.3345
C 0.9137 3.2137 -1.4362
H -0.8750 3.0603 -0.3640
C 0.4103 -0.1613 0.0459
C 0.1565 -1.0421 1.2501
H -1.0420 -2.4882 0.2006
C -0.9005 0.2552 -0.6355
C -0.7243 1.3281 -1.7134
H -0.4341 -3.3015 4.3554
C -0.6080 -2.2063 1.1511
H 3.1412 -0.9424 -1.9901
H -2.4147 0.6325 -2.8787
H 2.9075 0.5336 -0.8993
H -1.3701 -0.6227 -1.0876
H 1.2102 4.1439 -0.9728
H -1.5946 0.6228 0.1265
H 1.5794 2.7896 -2.1771
C -0.2695 -2.6724 3.4922
H -1.4147 -3.9126 2.1663
H 0.9149 0.7427 0.3944

Vibrational wavenumbers, cm⁻¹: 18, 32, 68, 80, 86, 97, 161, 209, 233, 259, 276, 307, 332, 348, 375, 409, 464, 514, 534, 610, 628, 684, 704, 711, 771, 818, 855, 856, 874, 924, 933, 938, 957, 960, 986, 999, 1004, 1018, 1019, 1025, 1048, 1055, 1093, 1100, 1120, 1166, 1172, 1196, 1201, 1229, 1259, 1275, 1305, 1319, 1323, 1334, 1343, 1359, 1366, 1389, 1410, 1458, 1463, 1484, 1488, 1503, 1508, 1532, 1632, 1652, 1688, 1692, 3016, 3029, 3041, 3050, 3067, 3102, 3117, 3121, 3131, 3141, 3142, 3170, 3173, 3186, 3194, 3206, 3231, 3233
Zero-point energy: 175.2 kcal/mol
Entropy at 298.15 K (vibrations below 60 cm^-1 counted as 60): 502.2 J/(mol K)
Rotational constants (GHz): 1.198, 0.367, 0.347